Conformers (computed, isolated molecules, atoms numbered as in the SMILES, hydrogens last, from a machine-learned potential, ±0.4 kJ/mol)

O=C(O)C[C@H]1C[C@H]1Oc1ccccc1:

{"conformer": "1", "shape": "O1-C2-O3-H15 1°; O1-C2-C4-C5 -12°; C2-C4-C5-C6 -171°; C6-C7-O8-C9 155°; C7-O8-C9-C10 176°", "delta_e_kj_per_mol": 0.00}
{"conformer": "2", "shape": "O1-C2-O3-H15 0°; O1-C2-C4-C5 -11°; C2-C4-C5-C6 -155°; C6-C7-O8-C9 -81°; C7-O8-C9-C10 0°", "delta_e_kj_per_mol": 4.97}
{"conformer": "3", "shape": "O1-C2-O3-H15 1°; O1-C2-C4-C5 9°; C2-C4-C5-C6 90°; C6-C7-O8-C9 -84°; C7-O8-C9-C10 -177°", "delta_e_kj_per_mol": 6.23}
{"conformer": "4", "shape": "O1-C2-O3-H15 0°; O1-C2-C4-C5 -107°; C2-C4-C5-C6 75°; C6-C7-O8-C9 152°; C7-O8-C9-C10 0°", "delta_e_kj_per_mol": 6.58}
{"conformer": "5", "shape": "O1-C2-O3-H15 179°; O1-C2-C4-C5 -114°; C2-C4-C5-C6 -151°; C6-C7-O8-C9 -81°; C7-O8-C9-C10 -179°", "delta_e_kj_per_mol": 8.88}

O=C(O)C[C@H]1C[C@@H]1[SiH3]:

{"conformer": "1", "shape": "O1-C2-O3-H9 -1°; O1-C2-C4-C5 -8°; C2-C4-C5-C6 -154°", "delta_e_kj_per_mol": 0.00}
{"conformer": "2", "shape": "O1-C2-O3-H9 0°; O1-C2-C4-C5 6°; C2-C4-C5-C6 88°", "delta_e_kj_per_mol": 0.87}
{"conformer": "3", "shape": "O1-C2-O3-H9 -1°; O1-C2-C4-C5 112°; C2-C4-C5-C6 -146°", "delta_e_kj_per_mol": 1.33}
{"conformer": "4", "shape": "O1-C2-O3-H9 1°; O1-C2-C4-C5 -112°; C2-C4-C5-C6 80°", "delta_e_kj_per_mol": 2.08}
{"conformer": "5", "shape": "O1-C2-O3-H9 0°; O1-C2-C4-C5 -79°; C2-C4-C5-C6 -29°", "delta_e_kj_per_mol": 5.80}

18
O=C(O)C[C@H]1C[C@@H]1[SiH3] conformer 1, 0.00 kJ/mol
O 0.2066 -2.1554 -1.2084
C -0.8303 -1.5739 -1.3866
O -1.9353 -2.1857 -1.8653
C -1.0793 -0.1106 -1.1368
C 0.0754 0.5574 -0.4521
C -0.1712 1.7723 0.3808
C 0.1848 0.4579 1.0519
Si 1.8493 0.2456 1.8266
H -1.6899 -3.1068 -2.0175
H -1.9921 -0.0180 -0.5455
H -1.2955 0.3498 -2.1039
H 1.0072 0.5251 -1.0010
H 0.5714 2.5572 0.3703
H -1.1908 2.1167 0.4776
H -0.6496 -0.0447 1.5283
H 2.8322 0.9379 0.9656
H 1.8906 0.8539 3.1730
H 2.2164 -1.1785 1.9429

18
O=C(O)C[C@H]1C[C@@H]1[SiH3] conformer 2, 0.87 kJ/mol
O 0.4659 0.8992 2.7532
C -0.1434 -0.1098 2.5195
O -0.5409 -0.9610 3.4901
C -0.5768 -0.5892 1.1599
C -0.0356 0.2630 0.0503
C 1.3021 -0.0512 -0.5283
C 0.0485 -0.3254 -1.3417
Si -0.3293 0.7387 -2.8036
H -0.2383 -0.5792 4.3237
H -1.6690 -0.6077 1.1565
H -0.2563 -1.6266 1.0485
H -0.2868 1.3128 0.1242
H 1.8305 -0.9063 -0.1313
H 1.9341 0.7734 -0.8241
H -0.2268 -1.3720 -1.4051
H -1.7790 0.7723 -3.0868
H 0.1306 2.1086 -2.4919
H 0.3706 0.2606 -4.0133

18
O=C(O)C[C@H]1C[C@@H]1[SiH3] conformer 3, 1.33 kJ/mol
O 0.3330 -1.2507 -2.7277
C 0.8329 -0.3671 -2.0828
O 2.1507 -0.3409 -1.7865
C 0.1071 0.8056 -1.4852
C 0.1086 0.7276 0.0230
C -1.0706 1.2435 0.7784
C -0.8327 -0.2535 0.6887
Si -0.2819 -1.1743 2.1929
H 2.5308 -1.1379 -2.1770
H -0.9125 0.7850 -1.8639
H 0.5894 1.7265 -1.8157
H 1.0791 0.8596 0.4830
H -1.8928 1.6495 0.2072
H -0.8924 1.7307 1.7264
H -1.4878 -0.7748 -0.0004
H 0.4752 -2.3907 1.8352
H 0.5954 -0.2728 2.9708
H -1.4316 -1.5652 3.0336

18
O=C(O)C[C@H]1C[C@@H]1[SiH3] conformer 4, 2.08 kJ/mol
O 1.7167 -1.0963 -2.7455
C 1.6906 -1.1310 -1.5436
O 2.8031 -0.9956 -0.7895
C 0.4622 -1.2965 -0.6932
C 0.1745 -0.0377 0.0900
C -0.5154 1.0953 -0.5965
C -1.2586 0.2834 0.4496
Si -1.6315 1.0455 2.0915
H 3.5339 -0.8659 -1.4068
H 0.6144 -2.1361 -0.0141
H -0.3668 -1.5257 -1.3589
H 0.9317 0.2245 0.8174
H -0.2197 2.1034 -0.3439
H -0.7977 0.9495 -1.6294
H -1.9883 -0.4094 0.0465
H -0.5045 1.9379 2.4369
H -2.8762 1.8386 2.0476
H -1.7685 0.0160 3.1418